Calculated conformers (isolated molecules, atoms numbered as in the SMILES, hydrogens last, machine-learned potential, ±0.4 kJ/mol):

N#C[C@@H]1[C@@H]2CCN[C@@H]2[C@H](/C=N/c2cnon2)S[C@@H]1/C=N\O:

conformer,shape,energy above the lowest (kJ/mol)
1,C8-C9-C10-N11 -130°; C10-N11-C12-C13 -144°; S17-C18-C19-N20 159°; C19-N20-O21-H35 -178°; C2 on C3 axial; C5 on C4 equatorial; N7 on C8 axial; C10 on C9 equatorial; C19 on C18 equatorial,0.0
2,C8-C9-C10-N11 108°; C10-N11-C12-C13 145°; S17-C18-C19-N20 157°; C19-N20-O21-H35 -178°; C2 on C3 axial; C5 on C4 equatorial; N7 on C8 axial; C10 on C9 equatorial; C19 on C18 equatorial,3.7
3,C8-C9-C10-N11 115°; C10-N11-C12-C13 -147°; S17-C18-C19-N20 157°; C19-N20-O21-H35 -178°; C2 on C3 axial; C5 on C4 equatorial; N7 on C8 axial; C10 on C9 equatorial; C19 on C18 equatorial,3.9
4,C8-C9-C10-N11 -5°; C10-N11-C12-C13 141°; S17-C18-C19-N20 156°; C19-N20-O21-H35 -178°; C2 on C3 axial; C5 on C4 equatorial; N7 on C8 axial; C10 on C9 equatorial; C19 on C18 equatorial,10.5

N#C[C@@H]1[C@@H]2CCN[C@H]2[C@H](/C=N\c2cnon2)S[C@H]1/C=N/O:

conformer,shape,energy above the lowest (kJ/mol)
1,C8-C9-C10-N11 159°; C10-N11-C12-C13 110°; S17-C18-C19-N20 2°; C19-N20-O21-H35 -178°; C2 on C3 axial; C5 on C4 equatorial; N7 on C8 equatorial; C10 on C9 equatorial; C19 on C18 axial,0.0
2,C8-C9-C10-N11 109°; C10-N11-C12-C13 128°; S17-C18-C19-N20 114°; C19-N20-O21-H35 -178°,11.6
3,C8-C9-C10-N11 141°; C10-N11-C12-C13 -146°; S17-C18-C19-N20 115°; C19-N20-O21-H35 -178°,12.2
4,C8-C9-C10-N11 116°; C10-N11-C12-C13 136°; S17-C18-C19-N20 -117°; C19-N20-O21-H35 179°; hydrogen bond N7-H···N16 2.27 Å,14.4

CN(C)c1cc(NN)c2c([Si](C)(C)C)nc(CO)cc2c1:

conformer,shape,energy above the lowest (kJ/mol)
1,C1-N2-C4-C5 -167°; C5-C6-N7-N8 5°; C6-N7-N8-H30 91°; C9-C10-Si11-C12 -166°; N15-C16-C17-O18 -17°; hydrogen bond O18-H···N15 1.98 Å,0.0
2,C1-N2-C4-C5 172°; C5-C6-N7-N8 5°; C6-N7-N8-H30 90°; C9-C10-Si11-C12 78°; N15-C16-C17-O18 -21°; hydrogen bond O18-H···N15 2.00 Å,0.4
3,C1-N2-C4-C5 49°; C5-C6-N7-N8 94°; C6-N7-N8-H30 86°; C9-C10-Si11-C12 85°; N15-C16-C17-O18 -24°; hydrogen bond O18-H···N15 2.02 Å,5.8
4,C1-N2-C4-C5 30°; C5-C6-N7-N8 11°; C6-N7-N8-H30 38°; C9-C10-Si11-C12 77°; N15-C16-C17-O18 -168°,6.9
5,C1-N2-C4-C5 -168°; C5-C6-N7-N8 90°; C6-N7-N8-H30 -30°; C9-C10-Si11-C12 -155°; N15-C16-C17-O18 16°; hydrogen bond O18-H···N15 1.98 Å,7.7